Computed geometry and vibrations (isolated molecules, Å, at the energy minimum)

**O=C(O)CS(=O)(=O)NCC(F)(F)F, C4H6F3NO4S**

19
O=C(O)CS(=O)(=O)NCC(F)(F)F
O 0.866 0.361 -2.031
C 0.771 -0.825 -1.857
O 0.820 -1.723 -2.849
C 0.548 -1.501 -0.528
S 1.250 -0.579 0.828
O 0.803 -1.216 2.022
O 2.628 -0.427 0.517
N 0.586 0.901 0.809
C -0.618 1.230 1.530
C -1.855 1.233 0.662
F -1.729 2.074 -0.368
F -2.920 1.609 1.370
F -2.115 0.021 0.151
H 0.931 -1.226 -3.670
H -0.519 -1.620 -0.353
H 1.024 -2.479 -0.506
H 0.810 1.428 -0.025
H -0.527 2.225 1.963
H -0.756 0.512 2.333

Frequencies (harmonic, cm-1): 22, 32, 53, 81, 132, 148, 199, 229, 281, 320, 339, 361, 372, 462, 497, 516, 536, 547, 573, 596, 654, 663, 685, 793, 846, 868, 907, 930, 987, 1142, 1163, 1183, 1195, 1205, 1217, 1288, 1308, 1319, 1400, 1412, 1423, 1445, 1484, 1500, 1812, 3087, 3097, 3156, 3160, 3570, 3760
Zero-point energy: 3.407 eV
Entropy at 298.15 K (vibrations below 60 cm^-1 counted as 60): 474.3 J/(mol K)
Rotational constants (GHz): 0.995, 0.542, 0.425

**C/C(=C/CC#N)c1ccc([N+](=O)[O-])cc1, C11H10N2O2**

25
C/C(=C/CC#N)c1ccc([N+](=O)[O-])cc1
C -1.408 -0.914 2.369
C -0.806 0.142 1.486
C -0.756 1.422 1.873
C -0.223 2.564 1.049
C 1.107 2.982 1.501
N 2.164 3.275 1.868
C -0.264 -0.322 0.185
C 1.068 -0.075 -0.162
C 1.584 -0.521 -1.372
C 0.749 -1.219 -2.228
N 1.283 -1.695 -3.511
O 2.455 -1.454 -3.759
O 0.522 -2.300 -4.251
C -0.574 -1.491 -1.915
C -1.071 -1.044 -0.700
H -2.246 -1.406 1.874
H -1.765 -0.485 3.303
H -0.672 -1.686 2.595
H -1.134 1.682 2.854
H -0.890 3.423 1.124
H -0.153 2.292 -0.003
H 1.710 0.459 0.526
H 2.610 -0.342 -1.650
H -1.187 -2.039 -2.613
H -2.101 -1.247 -0.443

Frequencies (harmonic, cm-1): 35, 37, 62, 67, 97, 148, 178, 184, 240, 275, 294, 328, 365, 387, 419, 452, 511, 536, 562, 577, 623, 644, 711, 752, 774, 844, 858, 868, 885, 908, 940, 990, 1005, 1024, 1034, 1068, 1090, 1113, 1125, 1134, 1201, 1226, 1280, 1316, 1330, 1340, 1385, 1398, 1419, 1432, 1474, 1487, 1497, 1535, 1584, 1647, 1649, 1713, 2295, 3038, 3065, 3102, 3115, 3134, 3169, 3191, 3196, 3235, 3235
Zero-point energy: 5.197 eV
Entropy at 298.15 K (vibrations below 60 cm^-1 counted as 60): 495.0 J/(mol K)
Rotational constants (GHz): 1.055, 0.331, 0.269

**O=C(N[C@H]1CCCC[C@H]1B(O)O)c1cncnn1, C10H15BN4O3**

33
O=C(N[C@H]1CCCC[C@H]1B(O)O)c1cncnn1
O -1.388 -1.765 -1.461
C -1.335 -1.171 -0.387
N -0.591 -0.090 -0.137
C 0.153 0.626 -1.171
C -0.176 2.116 -1.076
C 0.382 2.746 0.197
C 1.883 2.505 0.310
C 2.215 1.018 0.220
C 1.665 0.380 -1.064
B 2.131 -1.132 -1.291
O 3.426 -1.496 -1.041
O 1.355 -2.121 -1.784
C -2.139 -1.663 0.780
C -2.935 -2.805 0.660
N -3.644 -3.231 1.692
C -3.517 -2.490 2.801
N -2.772 -1.401 2.961
N -2.066 -0.981 1.915
H -0.667 0.288 0.795
H -0.215 0.235 -2.119
H -1.256 2.256 -1.140
H 0.269 2.610 -1.943
H -0.121 2.333 1.077
H 0.166 3.815 0.203
H 2.263 2.921 1.244
H 2.390 3.030 -0.504
H 1.807 0.496 1.092
H 3.299 0.892 0.278
H 2.107 0.935 -1.906
H 3.959 -0.779 -0.702
H 0.415 -1.928 -1.897
H -2.980 -3.349 -0.272
H -4.078 -2.801 3.671

Frequencies (harmonic, cm-1): 27, 45, 57, 73, 100, 136, 148, 170, 194, 231, 253, 282, 323, 340, 363, 382, 406, 419, 475, 487, 508, 518, 546, 609, 637, 644, 668, 740, 746, 777, 780, 799, 833, 846, 877, 900, 918, 944, 951, 990, 1017, 1018, 1034, 1055, 1056, 1075, 1086, 1101, 1108, 1134, 1139, 1177, 1198, 1218, 1224, 1230, 1274, 1298, 1314, 1329, 1343, 1365, 1372, 1381, 1391, 1394, 1402, 1411, 1445, 1450, 1486, 1490, 1496, 1511, 1558, 1582, 1614, 1724, 2967, 3014, 3015, 3023, 3037, 3059, 3080, 3081, 3085, 3088, 3211, 3214, 3584, 3687, 3909
Zero-point energy: 7.296 eV
Entropy at 298.15 K (vibrations below 60 cm^-1 counted as 60): 531.1 J/(mol K)
Rotational constants (GHz): 0.661, 0.262, 0.222

**COC1CCN(C#N)CC1, C7H12N2O**

22
COC1CCN(C#N)CC1
C -1.856 -1.695 -1.247
O -0.560 -1.176 -1.045
C -0.199 -1.071 0.324
C -0.880 0.116 1.001
C -0.444 1.424 0.368
N 1.022 1.524 0.426
C 1.512 2.748 0.186
N 1.949 3.811 0.016
C 1.723 0.428 -0.261
C 1.310 -0.893 0.363
H -2.000 -1.777 -2.320
H -1.955 -2.685 -0.793
H -2.631 -1.042 -0.838
H -0.475 -1.998 0.840
H -0.613 0.116 2.059
H -1.965 0.028 0.938
H -0.857 2.275 0.905
H -0.783 1.472 -0.672
H 1.481 0.434 -1.328
H 2.791 0.595 -0.146
H 1.644 -0.922 1.401
H 1.784 -1.712 -0.176

Frequencies (harmonic, cm-1): 49, 75, 149, 152, 196, 234, 293, 318, 378, 422, 459, 520, 544, 595, 677, 757, 811, 855, 933, 937, 1009, 1017, 1059, 1106, 1124, 1149, 1160, 1181, 1189, 1219, 1232, 1274, 1283, 1361, 1369, 1371, 1386, 1400, 1406, 1433, 1470, 1479, 1489, 1501, 1508, 1514, 1518, 2274, 2998, 3004, 3017, 3028, 3054, 3059, 3065, 3105, 3113, 3117, 3119, 3143
Zero-point energy: 5.186 eV
Entropy at 298.15 K (vibrations below 60 cm^-1 counted as 60): 407.4 J/(mol K)
Rotational constants (GHz): 2.945, 0.802, 0.746